**Bond dissociation enthalpies of CC(=O)ON=CB(O)O (calculated, isolated molecules, 298.15 K, some bonds left out, ±0.5 kcal/mol)**

bond  radicals formed                            bond dissociation enthalpy (kcal/mol)
C-C   methyl radical ([CH3]) + O=[C]ON=CB(O)O    92.9
C-O   acetyl radical (C[C]=O) + [O]N=CB(O)O      69.8
N-O   CC([O])=O + [N]=CB(O)O                     50.2
C-B   [CH]=NOC(C)=O + O[B]O                      112.4
B-O   CC(=O)ON=C[B]O + hydroxyl radical ([OH])   152.5
C-H   [CH2]C(=O)ON=CB(O)O + hydrogen atom ([H])  98.5
O-H   CC(=O)ON=CB([O])O + hydrogen atom ([H])    118.9